## Proton affinities of N#Cc1cccc(C(=O)CCc2ccccc2)c1, computed (isolated molecules, 298.15 K, machine-learned potential, ±0.7 kcal/mol)

ion formed: atom, proton affinity (kcal/mol)
N#Cc1cccc(C(=[OH+])CCc2ccccc2)c1: O, 203.7
[NH+]#Cc1cccc(C(=O)CCc2ccccc2)c1: N, 195.3